# Conformers, computed (isolated molecules, atoms numbered as in the SMILES, hydrogens last, from a machine-learned potential, ±0.4 kJ/mol)

## CCc1cncc(N(C)C)c1

conformer: shape, ΔE (kJ/mol)
1: C1-C2-C3-C4 -98°; C6-C7-N8-C9 20°, 0.0
2: C1-C2-C3-C4 91°; C6-C7-N8-C9 18°, 0.1
3: C1-C2-C3-C4 -165°; C6-C7-N8-C9 -161°, 3.5

## O=C[C@H]1CN[C@H]2CCCC[C@@H]2N[C@H]1NO

1: O1-C2-C3-C4 164°; N12-C13-N14-O15 -54°; C13-N14-O15-H34 -122°; N5 on C6 equatorial; N12 on C11 equatorial; hydrogen bond N12-H···O15 2.16 Å; hydrogen bond N14-H···O1 2.24 Å, 0.0
2: O1-C2-C3-C4 8°; N12-C13-N14-O15 -164°; C13-N14-O15-H34 -124°; N5 on C6 equatorial; N12 on C11 equatorial, 2.8
3: O1-C2-C3-C4 35°; N12-C13-N14-O15 -52°; C13-N14-O15-H34 42°; N5 on C6 equatorial; N12 on C11 equatorial; hydrogen bond O15-H···N12 2.09 Å, 4.7
4: O1-C2-C3-C4 -145°; N12-C13-N14-O15 -58°; C13-N14-O15-H34 -119°; N5 on C6 equatorial; N12 on C11 equatorial, 8.1
5: O1-C2-C3-C4 168°; N12-C13-N14-O15 -178°; C13-N14-O15-H34 124°; N5 on C6 equatorial; N12 on C11 equatorial; hydrogen bond N14-H···O1 2.16 Å, 9.1

## O=C[C@H]1CN[C@H]2CCCC[C@@H]2N[C@@H]1NO

1: O1-C2-C3-C4 -77°; N12-C13-N14-O15 -171°; C13-N14-O15-H34 -117°; N5 on C6 equatorial; N12 on C11 equatorial, 0.0
2: O1-C2-C3-C4 -122°; N12-C13-N14-O15 -54°; C13-N14-O15-H34 41°; N5 on C6 equatorial; N12 on C11 equatorial; hydrogen bond O15-H···N12 2.12 Å, 2.4
3: O1-C2-C3-C4 106°; N12-C13-N14-O15 162°; C13-N14-O15-H34 121°; N5 on C6 equatorial; N12 on C11 equatorial, 4.4
4: O1-C2-C3-C4 4°; N12-C13-N14-O15 59°; C13-N14-O15-H34 124°; N5 on C6 equatorial; N12 on C11 equatorial, 4.5
5: O1-C2-C3-C4 54°; N12-C13-N14-O15 53°; C13-N14-O15-H34 -39°; N5 on C6 equatorial; N12 on C11 equatorial; hydrogen bond O15-H···N12 2.11 Å, 4.7

## COC(=O)CC#CCC(C)C

1: C1-O2-C3-O4 0°; O2-C3-C5-C6 -177°; C7-C8-C9-C10 -63°, 0.0
2: C1-O2-C3-O4 0°; O2-C3-C5-C6 178°; C7-C8-C9-C10 59°, 0.1
3: C1-O2-C3-O4 1°; O2-C3-C5-C6 55°; C7-C8-C9-C10 -61°, 2.2
4: C1-O2-C3-O4 -1°; O2-C3-C5-C6 -59°; C7-C8-C9-C10 -62°, 2.4
5: C1-O2-C3-O4 0°; O2-C3-C5-C6 -178°; C7-C8-C9-C10 174°, 2.5

## C1CC[C@]23NCC[C@H]2CS[C@H]3C1

1: N5 on C4 axial; C8 on C4 equatorial; S10 on C11 equatorial, 0.0
2: N5 on C4 axial; C8 on C4 equatorial; S10 on C11 equatorial, 12.3
3: differs in other angles, 23.2

## C1CC[C@]23NCC[C@@H]2CS[C@H]3C1

1: N5 on C4 axial; C8 on C4 equatorial; S10 on C11 equatorial, 0.0
2: differs in other angles, 6.5
3: differs in other angles, 11.3